Conformers, calculated (isolated molecules, atoms numbered as in the SMILES, hydrogens last, ±0.4 kJ/mol)

C#CN1CCC(Cc2ccccc2)CC1:

conformer	shape	ΔE (kJ/mol)
1	C5-C6-C7-C8 -63°; C6-C7-C8-C9 -74°	0.00
2	C5-C6-C7-C8 62°; C6-C7-C8-C9 89°	3.87
3	C5-C6-C7-C8 62°; C6-C7-C8-C9 5°	22.16
4	C5-C6-C7-C8 65°; C6-C7-C8-C9 -104°	24.42
5	C5-C6-C7-C8 -179°; C6-C7-C8-C9 -111°	26.83

C#CN1CCC(N)CC1:

conformer	shape	ΔE (kJ/mol)
1	C5-C6-N7-H16 178°	0.00
2	C5-C6-N7-H16 56°	0.31
3	C5-C6-N7-H16 179°	2.38
4	C5-C6-N7-H16 -55°	24.96

C#CN1CCC(NC(C)=O)CC1:

conformer	shape	ΔE (kJ/mol)
1	C5-C6-N7-C8 162°; C6-N7-C8-C9 178°	0.00
2	C5-C6-N7-C8 -75°; C6-N7-C8-C9 -180°	0.80
3	C5-C6-N7-C8 -162°; C6-N7-C8-C9 -179°	1.66
4	C5-C6-N7-C8 -62°; C6-N7-C8-C9 -178°	3.53
5	C5-C6-N7-C8 59°; C6-N7-C8-C9 178°	4.19

C#CN1CCC(O)CC1:

conformer	shape	ΔE (kJ/mol)
1	C5-C6-O7-H16 -179°	0.00
2	C5-C6-O7-H16 -63°	0.24
3	C5-C6-O7-H16 178°	0.27
4	C5-C6-O7-H16 62°	1.25
5	C5-C6-O7-H16 -56°	1.80

C#CN1CCC(OC(C)=O)CC1:

conformer	shape	ΔE (kJ/mol)
1	C5-C6-O7-C8 -81°; C6-O7-C8-C9 179°	0.00
2	C5-C6-O7-C8 -158°; C6-O7-C8-C9 -179°	1.31
3	C5-C6-O7-C8 -158°; C6-O7-C8-C9 180°	1.53
4	C5-C6-O7-C8 -80°; C6-O7-C8-C9 -180°	24.94
5	C5-C6-O7-C8 -76°; C6-O7-C8-C9 180°	24.97

C#CN1CCC(S(C)(=O)=O)CC1:

conformer	shape	ΔE (kJ/mol)
1	C5-C6-S7-C8 -64°	0.00
2	C5-C6-S7-C8 -63°	0.38
3	C5-C6-S7-C8 -165°	6.64
4	C5-C6-S7-C8 65°	16.13
5	C5-C6-S7-C8 -61°	20.04